## Geometry and vibrations of CC(=O)O[C@H](COC(F)(F)F)[S@@](C)=O, C6H9F3O4S (calculated, gas phase, Å, at the energy minimum)

Harmonic vibrations (cm^-1): 17, 39, 44, 60, 66, 92, 102, 140, 185, 213, 221, 244, 250, 284, 352, 390, 440, 446, 492, 534, 596, 616, 626, 643, 690, 707, 771, 867, 906, 955, 958, 976, 1033, 1073, 1094, 1107, 1130, 1149, 1200, 1234, 1254, 1275, 1296, 1319, 1333, 1361, 1413, 1445, 1450, 1476, 1479, 1486, 1513, 1814, 3049, 3067, 3068, 3093, 3137, 3142, 3159, 3164, 3186
Zero-point energy: 101.4 kcal/mol
Entropy at 298.15 K (vibrations below 60 cm^-1 counted as 60): 531.1 J/(mol K)
Rotational constants (GHz): 0.827, 0.368, 0.290

23
CC(=O)O[C@H](COC(F)(F)F)[S@@](C)=O C6H9F3O4S
F 3.097 -2.738 1.014
O -1.112 1.605 1.482
O -0.131 0.650 -0.312
S -1.744 -1.508 -0.651
H 1.179 -1.419 -1.009
H 1.027 2.994 -0.256
O -1.331 -1.663 -2.063
H 0.665 -2.505 0.309
H -3.832 -0.537 -1.048
C -0.059 2.988 -0.188
H -2.530 0.675 -1.149
H -0.404 3.828 0.402
H -3.107 0.109 0.457
O 1.847 -0.902 0.896
C 0.856 -1.469 0.030
H -0.452 3.046 -1.201
F 3.574 -1.257 -0.462
C -0.385 -0.636 0.219
F 3.872 -0.821 1.626
C 3.075 -1.424 0.765
C -0.506 1.712 0.452
H -0.673 -0.566 1.269
C -2.925 -0.164 -0.581